Calculated positions (Å), molecules relaxed and distorted. Atoms in the order of the SMILES, hydrogens last

C=C[C@H](OC/C=C\[SiH3])C(F)F

0.15 eV higher:
23
positions
C 2.43 -1.12 -1.23
C 1.23 -0.72 -1.62
C 0.43 0.29 -0.86
O -0.89 -0.16 -0.55
C -0.94 -1.39 0.15
C -0.47 -1.28 1.57
C -0.65 -0.20 2.35
Si -1.58 1.34 1.89
C 0.21 1.56 -1.67
F -0.22 1.26 -2.92
F 1.39 2.21 -1.79
H 2.88 -0.75 -0.31
H 3.01 -1.83 -1.81
H 0.79 -1.10 -2.53
H 0.96 0.57 0.06
H -1.99 -1.69 0.12
H -0.36 -2.15 -0.38
H 0.00 -2.09 1.94
H -0.25 -0.26 3.36
H -2.82 1.04 1.15
H -0.74 2.28 1.10
H -1.93 2.03 3.15
H -0.52 2.22 -1.20

Relaxed:
23
positions
C 2.43 -1.12 -1.23
C 1.23 -0.72 -1.62
C 0.43 0.29 -0.86
O -0.89 -0.16 -0.55
C -0.94 -1.39 0.15
C -0.47 -1.28 1.57
C -0.65 -0.20 2.35
Si -1.58 1.34 1.89
C 0.21 1.56 -1.67
F -0.22 1.26 -2.92
F 1.39 2.21 -1.79
H 2.88 -0.75 -0.31
H 3.01 -1.83 -1.81
H 0.79 -1.10 -2.53
H 0.96 0.57 0.06
H -1.99 -1.69 0.12
H -0.36 -2.15 -0.38
H 0.04 -2.16 1.97
H -0.25 -0.26 3.36
H -2.82 1.04 1.15
H -0.74 2.28 1.10
H -1.93 2.03 3.15
H -0.52 2.22 -1.20

COC(Cc1ccc(N)cc1)(OC)C(F)(F)F

Relaxed:
31
positions
C 0.57 3.68 0.21
O 1.37 2.63 -0.31
C 0.72 1.39 -0.42
C 0.18 0.89 0.92
C -0.30 -0.53 0.96
C -1.50 -0.91 0.37
C -1.94 -2.23 0.41
C -1.17 -3.21 1.05
N -1.63 -4.53 1.13
C 0.03 -2.84 1.64
C 0.45 -1.51 1.60
O -0.36 1.42 -1.30
C -0.10 1.87 -2.63
C 1.85 0.46 -0.95
F 2.56 1.04 -1.93
F 1.36 -0.67 -1.43
F 2.71 0.16 0.03
H 1.11 4.59 0.00
H 0.43 3.58 1.29
H -0.41 3.71 -0.27
H 0.96 1.05 1.67
H -0.65 1.56 1.16
H -2.11 -0.17 -0.13
H -2.88 -2.51 -0.05
H -0.90 -5.21 1.25
H -2.25 -4.80 0.39
H 0.63 -3.58 2.15
H 1.39 -1.25 2.07
H 0.55 2.75 -2.63
H 0.37 1.08 -3.22
H -1.06 2.11 -3.05

0.57 eV higher:
31
positions
C 0.57 3.69 0.24
O 1.38 2.64 -0.27
C 0.69 1.38 -0.44
C 0.19 0.90 0.89
C -0.27 -0.53 0.96
C -1.53 -0.92 0.36
C -1.94 -2.23 0.39
C -1.19 -3.22 1.02
N -1.60 -4.55 1.13
C 0.05 -2.84 1.63
C 0.47 -1.50 1.63
O -0.34 1.40 -1.29
C -0.10 1.82 -2.58
C 1.84 0.49 -0.94
F 2.53 1.06 -1.92
F 1.36 -0.64 -1.41
F 2.74 0.17 0.03
H 1.11 4.60 -0.02
H 0.42 3.58 1.28
H -0.42 3.70 -0.23
H 0.98 1.05 1.69
H -0.65 1.57 1.17
H -2.12 -0.21 -0.13
H -2.89 -2.53 -0.05
H -0.90 -5.22 1.27
H -2.25 -4.80 0.38
H 0.64 -3.59 2.15
H 1.40 -1.29 2.06
H 0.52 2.74 -2.65
H 0.37 1.08 -3.19
H -1.09 2.12 -3.04

CCOC(=O)OC[SiH3]

Relaxed:
18
positions
C 0.71 2.48 2.43
C 1.26 1.65 1.31
O 0.18 0.83 0.82
C 0.51 0.02 -0.18
O 1.60 -0.07 -0.68
O -0.57 -0.67 -0.53
C -0.36 -1.60 -1.61
Si -1.99 -2.48 -1.93
H 1.50 3.12 2.83
H 0.34 1.85 3.23
H -0.10 3.12 2.08
H 1.63 2.26 0.48
H 2.07 1.00 1.63
H 0.43 -2.30 -1.34
H -0.01 -1.06 -2.49
H -1.77 -3.43 -3.04
H -3.02 -1.50 -2.31
H -2.41 -3.21 -0.73

5.10 eV higher:
18
positions
C 0.55 2.42 2.40
C 1.31 1.62 1.32
O 0.25 0.93 0.88
C 0.61 0.02 -0.23
O 1.66 0.04 -0.78
O -0.62 -0.62 -0.41
C -0.34 -1.64 -1.46
Si -1.92 -2.49 -1.83
H 1.57 3.10 2.82
H 0.58 2.05 3.24
H -0.03 3.05 1.98
H 1.56 2.31 0.53
H 2.08 1.10 1.66
H 0.35 -2.23 -1.23
H -0.01 -0.87 -2.54
H -1.75 -3.44 -3.08
H -2.79 -1.47 -2.28
H -2.47 -3.24 -0.71